**Reaction enthalpies from bond strengths, calculated (isolated molecules, 298.15 K, bond dissociation enthalpies in kJ/mol, ±2 kJ/mol)**

C=CC(C#N)OC#N + N -> C=CC(N)OC#N + C#N
Broken: C-C in C=CC(C#N)OC#N 410, N-H in N 449
Formed: C-N in C=CC(N)OC#N 341, C-H in C#N 528
ΔH = 859 - 869 = -10 kJ/mol